# Geometry and vibrations, calculated (gas phase, Å, at the energy minimum)

## CC/C(=C\COC)C1CC1, C9H16O

Frequencies (harmonic, cm-1): 34, 37, 59, 78, 130, 188, 196, 218, 249, 309, 326, 390, 457, 468, 543, 649, 727, 798, 806, 827, 867, 900, 943, 949, 982, 1012, 1048, 1050, 1081, 1083, 1113, 1124, 1135, 1166, 1185, 1203, 1204, 1224, 1245, 1297, 1310, 1338, 1368, 1396, 1413, 1427, 1471, 1475, 1491, 1497, 1505, 1508, 1516, 1518, 1522, 1716, 2991, 3022, 3038, 3043, 3052, 3089, 3094, 3116, 3119, 3138, 3141, 3143, 3154, 3159, 3231, 3245
Zero-point energy: 613.3 kJ/mol
Entropy at 298.15 K (vibrations below 60 cm^-1 counted as 60): 452.2 J/(mol K)
Rotational constants (GHz): 1.560, 0.860, 0.664

26
CC/C(=C\COC)C1CC1 C9H16O
C -2.596 -0.673 0.642
H -1.392 1.105 0.761
C 0.274 -0.538 -2.662
H 0.590 0.491 -2.573
H 0.612 2.907 1.662
C -0.203 -0.453 -0.122
H -2.308 -1.055 1.620
H -0.922 -1.966 -1.506
H -0.253 -0.783 -3.571
H 2.080 -1.235 -1.586
C 1.517 2.428 1.276
H 2.342 3.132 1.325
O 1.871 1.315 2.065
H 1.243 -2.537 -2.540
H 1.345 2.145 0.233
H 1.135 -0.376 2.848
H -3.546 -0.149 0.744
H -2.755 -1.527 -0.016
H -1.844 0.660 -0.871
C 0.864 0.314 2.050
C -0.130 -1.236 -1.386
H -0.103 0.757 2.304
H 1.713 -0.982 0.513
C -1.516 0.257 0.089
C 0.815 -0.423 0.747
C 1.168 -1.580 -2.047

## CC(C)[C@@H](C)Oc1ccn([C@@H](O)N2CCC[C@@H](N(C)C)C2)n1, C16H30N4O2

Frequencies (harmonic, cm-1): 18, 24, 28, 54, 56, 64, 74, 99, 117, 135, 144, 180, 206, 219, 239, 240, 243, 255, 261, 270, 275, 311, 329, 338, 351, 355, 379, 392, 410, 420, 429, 453, 474, 490, 515, 521, 548, 559, 625, 659, 708, 733, 755, 815, 818, 838, 856, 872, 878, 907, 919, 934, 941, 954, 974, 977, 993, 997, 1010, 1046, 1056, 1064, 1070, 1085, 1089, 1107, 1120, 1136, 1138, 1145, 1169, 1171, 1185, 1188, 1199, 1216, 1224, 1229, 1239, 1263, 1300, 1310, 1311, 1316, 1317, 1339, 1343, 1352, 1363, 1372, 1383, 1389, 1392, 1400, 1405, 1412, 1413, 1419, 1424, 1428, 1437, 1446, 1473, 1475, 1486, 1490, 1493, 1494, 1497, 1498, 1499, 1505, 1509, 1512, 1513, 1518, 1525, 1526, 1531, 1589, 2908, 2923, 2949, 2956, 2991, 3022, 3025, 3030, 3032, 3036, 3038, 3042, 3047, 3070, 3078, 3081, 3090, 3100, 3106, 3106, 3119, 3121, 3127, 3129, 3135, 3137, 3138, 3258, 3286, 3778
Zero-point energy: 1214.4 kJ/mol
Entropy at 298.15 K (vibrations below 60 cm^-1 counted as 60): 670.1 J/(mol K)
Rotational constants (GHz): 0.525, 0.123, 0.113

52
CC(C)[C@@H](C)Oc1ccn([C@@H](O)N2CCC[C@@H](N(C)C)C2)n1 C16H30N4O2
O -0.028 -0.968 -2.651
H -5.715 -1.248 -0.079
C -1.188 -3.385 0.883
H 2.903 0.253 2.066
H 3.087 4.061 -1.650
C 4.044 3.556 -1.774
H 3.152 -0.516 -1.897
H 5.758 1.541 -1.438
H -6.616 0.752 1.976
H 4.941 0.448 -2.573
C -0.175 -3.279 -0.041
C -5.562 0.826 1.712
H 1.334 -2.200 -1.859
N 3.822 2.162 -2.108
C 2.476 0.544 1.105
H 1.668 1.251 1.304
H 2.090 2.185 -1.005
H 0.592 -3.972 -0.340
H -5.502 1.218 0.695
H 4.581 4.037 -2.590
H -5.100 1.549 2.382
H 4.379 0.517 0.110
C -4.904 -0.547 1.796
C 1.884 -0.682 0.432
C 2.353 0.229 -1.746
C 3.533 1.201 0.225
O -2.927 -1.815 1.525
H 3.911 2.110 0.695
N -0.270 -2.056 -0.603
H -1.556 0.395 1.821
C -5.690 -1.557 0.968
H 5.609 1.971 -3.146
H 1.096 -1.098 1.056
H 1.914 0.455 -2.713
H -4.898 -0.874 2.840
H 4.633 3.697 -0.856
H -2.698 0.330 3.180
C -1.850 -2.140 0.798
H -1.436 -4.220 1.510
H -6.719 -1.622 1.321
C 0.642 -1.417 -1.521
H -5.244 -2.547 1.020
N 1.319 -0.318 -0.865
C -2.600 0.503 2.107
H -2.902 1.526 1.888
C 5.095 1.493 -2.314
C -3.454 -0.486 1.338
H -3.420 -0.257 0.270
N -1.294 -1.330 -0.091
H -0.671 -0.323 -2.333
C 2.934 1.504 -1.148
H 2.666 -1.454 0.316

## CC(=O)/C=C\C=N/OC(F)(F)F, C6H6F3NO2

Frequencies (harmonic, cm-1): 18, 27, 49, 91, 114, 136, 171, 220, 288, 305, 426, 437, 454, 480, 564, 612, 619, 632, 697, 770, 790, 839, 894, 962, 983, 984, 1022, 1045, 1121, 1210, 1245, 1252, 1275, 1296, 1328, 1395, 1444, 1474, 1483, 1628, 1677, 1754, 3042, 3111, 3170, 3172, 3213, 3235
Zero-point energy: 318.0 kJ/mol
Entropy at 298.15 K (vibrations below 60 cm^-1 counted as 60): 460.3 J/(mol K)
Rotational constants (GHz): 3.129, 0.317, 0.303

18
CC(=O)/C=C\C=N/OC(F)(F)F C6H6F3NO2
C 2.924 2.592 0.870
C -2.688 -2.474 -0.941
C -1.819 -1.526 -0.161
H -0.625 -1.211 -1.968
F 3.783 2.875 -0.094
C -0.709 -0.897 -0.935
H 0.933 0.369 -1.164
O 2.026 1.720 0.332
H -3.146 -1.951 -1.782
C 0.213 0.546 0.870
H -3.457 -2.884 -0.296
F 2.355 3.715 1.280
O -2.015 -1.297 1.016
C 0.180 0.005 -0.482
N 1.073 1.380 1.328
H -2.080 -3.278 -1.357
F 3.584 2.070 1.893
H -0.533 0.248 1.590

## CC(=O)/C=C\C=N\OC(F)(F)F, C6H6F3NO2

Frequencies (harmonic, cm-1): 26, 31, 76, 76, 134, 153, 164, 221, 262, 315, 387, 418, 455, 462, 518, 602, 628, 629, 698, 732, 785, 851, 906, 984, 999, 1013, 1020, 1046, 1135, 1210, 1244, 1248, 1263, 1295, 1336, 1395, 1453, 1474, 1483, 1623, 1671, 1754, 3043, 3111, 3170, 3172, 3189, 3205
Zero-point energy: 317.4 kJ/mol
Entropy at 298.15 K (vibrations below 60 cm^-1 counted as 60): 460.3 J/(mol K)
Rotational constants (GHz): 3.003, 0.308, 0.294

18
CC(=O)/C=C\C=N\OC(F)(F)F C6H6F3NO2
F 0.065 5.070 -0.392
C 0.996 -2.093 -0.128
H -1.938 -0.334 0.559
H -1.059 -2.539 0.483
O 1.840 -1.275 -0.434
C -0.756 4.082 -0.089
C 1.296 -3.567 -0.090
N -0.860 1.835 0.097
F -1.794 4.115 -0.911
H 0.626 -4.099 -0.766
H 1.113 -3.955 0.913
H 2.328 -3.742 -0.373
C -0.901 -0.472 0.280
F -1.207 4.260 1.145
O -0.031 2.933 -0.214
H 0.862 0.746 -0.302
C -0.399 -1.718 0.235
C -0.181 0.754 -0.013

## Clc1ccc(/C=N/Cc2ccco2)cc1, C12H10ClNO

Frequencies (harmonic, cm-1): 23, 34, 40, 66, 118, 174, 197, 253, 279, 330, 355, 404, 418, 428, 510, 540, 610, 640, 645, 718, 720, 747, 761, 824, 840, 852, 867, 879, 900, 935, 963, 987, 995, 1001, 1033, 1034, 1052, 1109, 1117, 1119, 1181, 1188, 1222, 1247, 1252, 1293, 1311, 1326, 1362, 1402, 1427, 1436, 1486, 1530, 1549, 1617, 1644, 1646, 1701, 2988, 3011, 3099, 3179, 3204, 3214, 3217, 3258, 3269, 3292
Zero-point energy: 502.8 kJ/mol
Entropy at 298.15 K (vibrations below 60 cm^-1 counted as 60): 479.7 J/(mol K)
Rotational constants (GHz): 1.742, 0.174, 0.172

25
Clc1ccc(/C=N/Cc2ccco2)cc1 C12H10ClNO
C 1.369 -2.629 0.257
C -0.760 4.533 0.446
H -0.915 5.546 0.122
H -0.812 -1.139 -1.853
C -1.078 2.406 1.046
C -1.745 3.509 0.627
C 0.390 -1.746 -0.192
C 1.450 -3.656 -1.900
H 0.137 -2.858 -3.394
H -2.806 3.580 0.464
H 0.257 -0.751 1.748
H 2.663 -4.279 -0.249
Cl 2.107 -4.847 -2.969
N -1.062 0.077 0.385
H -1.113 0.766 2.392
C -0.158 -0.746 0.733
C 1.906 -3.591 -0.592
H -2.588 1.010 1.436
C -0.053 -1.830 -1.515
C 0.427 3.967 0.769
H 1.437 4.332 0.789
C 0.473 -2.782 -2.371
H 1.717 -2.568 1.281
C -1.500 1.026 1.399
O 0.256 2.670 1.139

## C[C@@H]1CCN=N1, C4H8N2

Frequencies (harmonic, cm-1): 104, 220, 298, 356, 537, 625, 767, 840, 862, 910, 928, 972, 1018, 1052, 1118, 1164, 1209, 1229, 1299, 1310, 1317, 1376, 1416, 1485, 1500, 1503, 1508, 1600, 3034, 3044, 3060, 3064, 3121, 3128, 3134, 3138
Zero-point energy: 318.5 kJ/mol
Entropy at 298.15 K (vibrations below 60 cm^-1 counted as 60): 316.4 J/(mol K)
Rotational constants (GHz): 7.061, 3.421, 2.545

14
C[C@@H]1CCN=N1 C4H8N2
N -0.785 -1.799 0.141
H 0.416 1.117 2.390
C 0.168 1.298 1.346
H -1.342 -1.337 -1.835
C -0.456 -1.265 -1.210
H 0.747 2.149 0.992
H 0.305 -1.927 -1.626
N -0.302 -1.099 1.041
C 0.458 0.071 0.510
C 0.049 0.148 -0.958
H 1.511 -0.209 0.615
H -0.752 0.876 -1.084
H -0.890 1.553 1.285
H 0.874 0.426 -1.608